# Bond strengths of CC(=O)C(=N)CC1CO1 (computed, gas phase, 298.15 K, ±0.02 eV)

bond,radicals formed,bond dissociation enthalpy (eV)
C-C,[CH3] + N=C([C]=O)CC1CO1,3.836
C-C,C[C]=O + N=[C]CC1CO1,3.543
C-C,CC(=O)[C]=N + [CH2]C1CO1,3.779
C-C,[CH2]C(=N)C(C)=O + [CH]1CO1,3.764
C-H,[CH2]C(=O)C(=N)CC1CO1 + [H],4.143
N-H,CC(=O)C(=[N])CC1CO1 + [H],3.954
C-H,CC(=O)C(=N)[CH]C1CO1 + [H],3.855
C-H,CC(=O)C(=N)C[C]1CO1 + [H],4.457
C-H,CC(=O)C(=N)CC1[CH]O1 + [H],4.515